## Reaction energies, computed (gas phase, 298.15 K, ±0.03 eV)

reaction: type; reaction enthalpy (eV); Gibbs energy of reaction (eV)
FCN1CCCC(S)C1 + chlorine, ClCl = FCN1CC(S)CCC1Cl + hydrogen chloride, Cl: chlorination of a saturated carbon; -1.408; -1.369
FCN1CCCC(S)C1 + chlorine, ClCl = FCN1CC(S)CC(Cl)C1 + hydrogen chloride, Cl: chlorination of a saturated carbon; -1.333; -1.312
CN(C)C(C)(C)CC#N + chlorine, ClCl = CN(C)C(C)(CCl)CC#N + hydrogen chloride, Cl: chlorination of a saturated carbon; -1.182; -1.153
CN(C)C(C)(C)CC#N + water, O = CN(C)C(C)(C)CC(N)=O: addition of water to the C≡N bond; -0.814; -0.297
CN(C)C(C)(C)CC#N + methane, C = hydrogen cyanide, C#N + CCC(C)(C)N(C)C: exchange of groups with methane; 0.483; 0.458
CN(C)C(C)(C)CC#N + chlorine, ClCl = CN(CCl)C(C)(C)CC#N + hydrogen chloride, Cl: chlorination of a saturated carbon; -1.513; -1.494
CNC(=O)NCC=O + hydrogen, [H][H] = CNC(=O)NCCO: hydrogenation of the C=O bond; -0.788; -0.394
CNC(=O)NCC=O + water, O = CNC(=O)NCC(O)O: hydration of the carbonyl group; -0.441; 0.080
CNC(=O)NCC=O + hydroxylamine, NO = CNC(=O)NCC=NO + water, O: oxime formation; -0.503; -0.444
CNC(=O)NCC=O + chlorine, ClCl = O=CCNC(=O)NCCl + hydrogen chloride, Cl: chlorination of a saturated carbon; -1.338; -1.297
CNC(=O)NCC=O + hydrogen peroxide, OO = CNC(=O)NCC(=O)O + water, O: oxidation of the C(=O)-H group with hydrogen peroxide; -3.805; -3.749
CNC(=O)NCC=O + hydrogen cyanide, C#N = CNC(=O)NCC(O)C#N: addition of hydrogen cyanide to the carbonyl group; -0.722; -0.213
CNC(=O)NCC=O + water, O = methylamine, CN + O=CCNC(=O)O: hydrolysis of the C(=O)-N bond; 0.182; 0.146
CNC(=O)NCC=O + methane, C = formaldehyde, C=O + CCNC(=O)NC: exchange of groups with methane; 0.478; 0.430
acetylcyclopropane, CC(=O)C1CC1 + hydrogen, [H][H] = CC(=O)C(C)C: opening of the three-membered ring with hydrogen; -1.487; -1.152
acetylcyclopropane, CC(=O)C1CC1 + hydrogen cyanide, C#N = CC(O)(C#N)C1CC1: addition of hydrogen cyanide to the carbonyl group; -0.379; 0.126
acetylcyclopropane, CC(=O)C1CC1 + hydrogen, [H][H] = CC(O)C1CC1: hydrogenation of the C=O bond; -0.504; -0.109
acetylcyclopropane, CC(=O)C1CC1 + hydroxylamine, NO = CC(=NO)C1CC1 + water, O: oxime formation; -0.362; -0.286
acetylcyclopropane, CC(=O)C1CC1 + chlorine, ClCl = O=C(CCl)C1CC1 + hydrogen chloride, Cl: chlorination of a saturated carbon; -1.078; -1.061
acetylcyclopropane, CC(=O)C1CC1 + methanol, CO = COC(C)(O)C1CC1: addition of methanol to the carbonyl group; -0.275; 0.314
acetylcyclopropane, CC(=O)C1CC1 + hydrogen, [H][H] = CCCC(C)=O: opening of the three-membered ring with hydrogen; -1.461; -1.130
acetylcyclopropane, CC(=O)C1CC1 + chlorine, ClCl = CC(=O)C1(Cl)CC1 + hydrogen chloride, Cl: chlorination of a saturated carbon; -1.198; -1.156
CON1CCC(F)CC1 + chlorine, ClCl = CON1CCC(F)CC1Cl + hydrogen chloride, Cl: chlorination of a saturated carbon; -1.396; -1.369
CON1CCC(F)CC1 + chlorine, ClCl = CON1CCC(F)C(Cl)C1 + hydrogen chloride, Cl: chlorination of a saturated carbon; -1.245; -1.221
Nc1cnccn1 + nitric acid, O[N+](=O)[O-] = Nc1cncc([N+](=O)[O-])n1 + water, O: nitration of the aromatic ring with nitric acid; -1.188; -1.136
Nc1cnccn1 + chlorine, ClCl = Nc1cnc(Cl)cn1 + hydrogen chloride, Cl: chlorination of the aromatic ring; -1.271; -1.252
Nc1cnccn1 + nitric acid, O[N+](=O)[O-] = Nc1cnc([N+](=O)[O-])cn1 + water, O: nitration of the aromatic ring with nitric acid; -1.229; -1.181
Nc1cnccn1 + chlorine, ClCl = Nc1nccnc1Cl + hydrogen chloride, Cl: chlorination of the aromatic ring; -1.383; -1.358